Reaction energies, calculated (isolated molecules, 298.15 K, from a machine-learned potential, ±0.05 eV)

| reaction | type | ΔH (eV) | Gibbs energy of reaction (eV) | log10 K |
| --- | --- | --- | --- | --- |
| CC(C)(C)c1cccc2ccc(S(C)(=O)=O)cc12 + O[N+](=O)[O-] -> CC(C)(C)c1cc([N+](=O)[O-])cc2ccc(S(C)(=O)=O)cc12 + O | nitration of the aromatic ring with nitric acid | -1.309 | -1.242 | 21.0 |
| CC(C)(C)c1cccc2ccc(S(C)(=O)=O)cc12 + ClCl -> CC(C)(C)c1cc(Cl)cc2ccc(S(C)(=O)=O)cc12 + Cl | chlorination of the aromatic ring | -1.284 | -1.257 | 21.3 |